## Computed conformers (gas phase, atoms numbered as in the SMILES, hydrogens last, ±0.4 kJ/mol)

### COC(=O)N1C[C@@H](C(F)(F)F)CC1=O

{"conformer": "1", "shape": "C1-O2-C3-O4 -1°; O2-C3-N5-C6 179°; C6-C7-C8-F9 61°", "delta_e_kj_per_mol": 0.00}
{"conformer": "2", "shape": "C1-O2-C3-O4 0°; O2-C3-N5-C6 -177°; C6-C7-C8-F9 -61°", "delta_e_kj_per_mol": 0.99}
{"conformer": "3", "shape": "C1-O2-C3-O4 0°; O2-C3-N5-C6 -1°; C6-C7-C8-F9 61°", "delta_e_kj_per_mol": 6.96}
{"conformer": "4", "shape": "C1-O2-C3-O4 1°; O2-C3-N5-C6 2°; C6-C7-C8-F9 -62°", "delta_e_kj_per_mol": 8.37}
{"conformer": "5", "shape": "C1-O2-C3-O4 -154°; O2-C3-N5-C6 -161°; C6-C7-C8-F9 179°", "delta_e_kj_per_mol": 29.81}

### C[P@@](CCl)/C(=N/O)[C@]1(B(O)O)[C@H](CO)[C@H](CCO)N1C(C)(C)C

{"conformer": "1", "shape": "C1-P2-C3-Cl4 -75°; C1-P2-C5-N6 -94°; C5-N6-O7-H29 -169°; P2-C5-C8-B9 -127°; C5-C8-B9-O10 -137°", "delta_e_kj_per_mol": 0.00}
{"conformer": "2", "shape": "C1-P2-C3-Cl4 -75°; C1-P2-C5-N6 -37°; C5-N6-O7-H29 180°; P2-C5-C8-B9 39°; C5-C8-B9-O10 41°", "delta_e_kj_per_mol": 16.52}
{"conformer": "3", "shape": "C1-P2-C3-Cl4 38°; C1-P2-C5-N6 -47°; C5-N6-O7-H29 177°; P2-C5-C8-B9 52°; C5-C8-B9-O10 35°", "delta_e_kj_per_mol": 48.12}